Vibrations (calculated, gas phase, harmonic):

**O=C(C1CCCC1)[C@@]1(Cc2ncco2)C[C@@H]2NCCCC[C@H]2[C@H]1O, C19H28N2O3**

Vibrational wavenumbers, cm⁻¹: 28, 32, 47, 64, 70, 73, 78, 97, 118, 137, 158, 171, 195, 202, 224, 235, 254, 273, 306, 335, 336, 356, 369, 378, 417, 449, 488, 516, 522, 547, 579, 602, 620, 624, 648, 674, 727, 735, 758, 762, 783, 792, 797, 819, 828, 842, 864, 877, 889, 898, 910, 918, 925, 929, 954, 963, 968, 978, 986, 1006, 1010, 1035, 1057, 1060, 1072, 1076, 1085, 1101, 1107, 1114, 1126, 1148, 1153, 1165, 1171, 1172, 1187, 1199, 1213, 1219, 1232, 1234, 1247, 1253, 1266, 1279, 1282, 1292, 1297, 1303, 1318, 1331, 1335, 1337, 1340, 1341, 1348, 1350, 1363, 1371, 1375, 1388, 1390, 1404, 1406, 1410, 1412, 1470, 1477, 1484, 1489, 1492, 1496, 1496, 1503, 1503, 1508, 1512, 1526, 1560, 1615, 1726, 3009, 3016, 3018, 3022, 3023, 3032, 3045, 3045, 3046, 3048, 3058, 3059, 3065, 3067, 3070, 3074, 3080, 3094, 3094, 3105, 3116, 3117, 3123, 3127, 3274, 3305, 3499, 3742
Zero-point energy: 1201 kJ/mol
Entropy at 298.15 K (vibrations below 60 cm^-1 counted as 60): 641.8 J/(mol K)
Rotational constants (GHz): 0.383, 0.176, 0.158

**O=C(C1CCCC1)[C@@H]1CCN[C@@H]2CCOC[C@@H]21, C14H23NO2**

Vibrational wavenumbers, cm⁻¹: 22, 31, 45, 68, 99, 111, 151, 208, 211, 260, 278, 292, 307, 320, 345, 370, 392, 501, 508, 528, 539, 612, 625, 687, 707, 752, 778, 820, 845, 861, 869, 884, 888, 889, 923, 927, 938, 940, 964, 970, 981, 1023, 1027, 1032, 1052, 1055, 1079, 1091, 1099, 1112, 1134, 1147, 1166, 1178, 1198, 1201, 1215, 1244, 1250, 1257, 1270, 1282, 1299, 1308, 1311, 1315, 1329, 1336, 1342, 1345, 1350, 1356, 1362, 1365, 1375, 1386, 1396, 1407, 1412, 1427, 1484, 1487, 1489, 1492, 1494, 1497, 1501, 1515, 1516, 1522, 1757, 2988, 2996, 2998, 3014, 3017, 3025, 3035, 3046, 3051, 3052, 3052, 3053, 3065, 3088, 3097, 3099, 3100, 3103, 3108, 3113, 3117, 3120, 3504
Zero-point energy: 948 kJ/mol
Entropy at 298.15 K (vibrations below 60 cm^-1 counted as 60): 522.4 J/(mol K)
Rotational constants (GHz): 0.874, 0.294, 0.250

**O=C(C1CCCC1)[C@@H]1CCN[C@@H]2CCOC[C@H]21, C14H23NO2**

Vibrational wavenumbers, cm⁻¹: 28, 37, 48, 75, 120, 142, 151, 196, 224, 254, 263, 316, 324, 351, 372, 388, 413, 425, 488, 524, 534, 555, 616, 644, 662, 743, 797, 818, 833, 852, 878, 887, 893, 913, 923, 927, 932, 957, 966, 977, 1009, 1020, 1035, 1047, 1066, 1078, 1080, 1126, 1133, 1139, 1151, 1158, 1166, 1180, 1190, 1198, 1205, 1219, 1231, 1268, 1270, 1275, 1293, 1302, 1310, 1317, 1324, 1333, 1336, 1349, 1352, 1356, 1367, 1372, 1377, 1384, 1405, 1410, 1423, 1430, 1483, 1484, 1486, 1490, 1496, 1498, 1500, 1508, 1510, 1517, 1763, 2873, 2931, 2952, 2974, 3006, 3031, 3036, 3038, 3041, 3046, 3051, 3061, 3064, 3084, 3090, 3092, 3100, 3105, 3109, 3112, 3112, 3124, 3517
Zero-point energy: 948 kJ/mol
Entropy at 298.15 K (vibrations below 60 cm^-1 counted as 60): 518.3 J/(mol K)
Rotational constants (GHz): 0.837, 0.286, 0.240